Computed effects of one substituent (isolated molecules, 298.15 K, from a machine-learned potential, ±0.5 kcal/mol)

Bond dissociation enthalpy

substituent      molecule                     product                               bond dissociation enthalpy (kcal/mol)
tert-butyl       CC(=O)COC(=O)C(N)C(C)(C)C    CC(=O)COC(=O)C([NH])C(C)(C)C + [H]    100.5
ethyl            CCC(N)C(=O)OCC(C)=O          CCC([NH])C(=O)OCC(C)=O + [H]          100.9
isopropyl        CC(=O)COC(=O)C(N)C(C)C       CC(=O)COC(=O)C([NH])C(C)C + [H]       101.0
hydroxymethyl    CC(=O)COC(=O)C(N)CO          CC(=O)COC(=O)C([NH])CO + [H]          101.2
methyl           CC(=O)COC(=O)C(C)N           CC(=O)COC(=O)C(C)[NH] + [H]           101.2
cyclopropyl      CC(=O)COC(=O)C(N)C1CC1       CC(=O)COC(=O)C([NH])C1CC1 + [H]       101.3
benzyl           CC(=O)COC(=O)C(N)Cc1ccccc1   CC(=O)COC(=O)C([NH])Cc1ccccc1 + [H]   101.4
methylthio       CSC(N)C(=O)OCC(C)=O          CSC([NH])C(=O)OCC(C)=O + [H]          101.8
vinyl            C=CC(N)C(=O)OCC(C)=O         C=CC([NH])C(=O)OCC(C)=O + [H]         102.3
methoxycarbonyl  COC(=O)C(N)C(=O)OCC(C)=O     COC(=O)C([NH])C(=O)OCC(C)=O + [H]     102.5
acetyl           CC(=O)COC(=O)C(N)C(C)=O      CC(=O)COC(=O)C([NH])C(C)=O + [H]      102.5
carbamoyl        CC(=O)COC(=O)C(N)C(N)=O      CC(=O)COC(=O)C([NH])C(N)=O + [H]      102.5
amino            CC(=O)COC(=O)C(N)N           CC(=O)COC(=O)C([NH])N + [H]           102.7
cyano            CC(=O)COC(=O)C(N)C#N         CC(=O)COC(=O)C([NH])C#N + [H]         102.9
formyl           CC(=O)COC(=O)C(N)C=O         CC(=O)COC(=O)C([NH])C=O + [H]         103.4
carboxy          CC(=O)COC(=O)C(N)C(=O)O      CC(=O)COC(=O)C([NH])C(=O)O + [H]      103.7
acetoxy          CC(=O)COC(=O)C(N)OC(C)=O     CC(=O)COC(=O)C([NH])OC(C)=O + [H]     103.8
methylsulfonyl   CC(=O)COC(=O)C(N)S(C)(=O)=O  CC(=O)COC(=O)C([NH])S(C)(=O)=O + [H]  103.9
trifluoromethyl  CC(=O)COC(=O)C(N)C(F)(F)F    CC(=O)COC(=O)C([NH])C(F)(F)F + [H]    104.7
fluoro           CC(=O)COC(=O)C(N)F           CC(=O)COC(=O)C([NH])F + [H]           106.2

substituent     molecule                              product                           bond dissociation enthalpy (kcal/mol)
carbamoyl       NC(=O)c1cncc(CO)c1                    NC(=O)c1[c]c(CO)cnc1 + [H]        111.1
tert-butyl      CC(C)(C)c1cncc(CO)c1                  CC(C)(C)c1[c]c(CO)cnc1 + [H]      111.5
acetyl          CC(=O)c1cncc(CO)c1                    CC(=O)c1[c]c(CO)cnc1 + [H]        112.1
cyclopropyl     OCc1cncc(C2CC2)c1                     OCc1[c]c(C2CC2)cnc1 + [H]         112.2
vinyl           C=Cc1cncc(CO)c1                       C=Cc1[c]c(CO)cnc1 + [H]           112.3
methylthio      CSc1cncc(CO)c1                        CSc1[c]c(CO)cnc1 + [H]            112.3
aminomethyl     NCc1cncc(CO)c1                        NCc1[c]c(CO)cnc1 + [H]            112.3
acetamido       CC(=O)Nc1cncc(CO)c1                   CC(=O)Nc1[c]c(CO)cnc1 + [H]       112.4
ethyl           CCc1cncc(CO)c1                        CCc1[c]c(CO)cnc1 + [H]            112.4
H               3-hydroxymethylpyridine (OCc1cccnc1)  OCc1[c]ccnc1 + [H]                112.5
benzyl          OCc1cncc(Cc2ccccc2)c1                 OCc1[c]c(Cc2ccccc2)cnc1 + [H]     112.7
hydroxymethyl   OCc1cncc(CO)c1                        OCc1[c]c(CO)cnc1 + [H]            113.1
amino           Nc1cncc(CO)c1                         Nc1[c]c(CO)cnc1 + [H]             113.3
carboxy         O=C(O)c1cncc(CO)c1                    O=C(O)c1[c]c(CO)cnc1 + [H]        113.7
methylsulfonyl  CS(=O)(=O)c1cncc(CO)c1                CS(=O)(=O)c1[c]c(CO)cnc1 + [H]    113.8
ethynyl         C#Cc1cncc(CO)c1                       C#Cc1[c]c(CO)cnc1 + [H]           114.0
bromo           OCc1cncc(Br)c1                        OCc1[c]c(Br)cnc1 + [H]            114.1
cyano           N#Cc1cncc(CO)c1                       N#Cc1[c]c(CO)cnc1 + [H]           114.8
nitro           O=[N+]([O-])c1cncc(CO)c1              O=[N+]([O-])c1[c]c(CO)cnc1 + [H]  115.2
fluoro          OCc1cncc(F)c1                         OCc1[c]c(F)cnc1 + [H]             115.5

Deprotonation enthalpy

substituent      molecule         product              deprotonation enthalpy (kcal/mol)
hydroxymethyl    NC(CF)CCO        [NH-]C(CF)CCO        372.3
acetamido        CC(=O)NCC(N)CF   CC(=O)NCC([NH-])CF   372.7
cyano            N#CCC(N)CF       N#CCC([NH-])CF       375.4
trifluoromethyl  NC(CF)CC(F)(F)F  [NH-]C(CF)CC(F)(F)F  379.8
phenyl           NC(CF)Cc1ccccc1  [NH-]C(CF)Cc1ccccc1  382.6
acetoxy          CC(=O)OCC(N)CF   CC(=O)OCC([NH-])CF   382.8
acetyl           CC(=O)CC(N)CF    CC(=O)CC([NH-])CF    382.8
aminomethyl      NCCC(N)CF        [NH-]C(CF)CCN        383.0
amino            NCC(N)CF         [NH-]C(CN)CF         383.2
methoxycarbonyl  COC(=O)CC(N)CF   COC(=O)CC([NH-])CF   383.9
cyclopropyl      NC(CF)CC1CC1     [NH-]C(CF)CC1CC1     386.1
dimethylamino    CN(C)CC(N)CF     CN(C)CC([NH-])CF     388.6
H                CC(N)CF          CC([NH-])CF          388.7
methoxy          COCC(N)CF        COCC([NH-])CF        389.3
ethyl            CCCC(N)CF        CCCC([NH-])CF        390.2